Computed geometry (gas phase, Å, at the energy minimum)

13
C4H7NO
C 1.072 -1.236 -0.904
H -0.429 2.056 0.073
O 1.117 0.183 -1.118
C -1.020 1.336 0.621
C -0.451 -0.018 0.775
H -1.194 0.256 -1.081
H -0.699 -0.591 1.659
N -1.572 0.199 -0.139
H -1.673 1.735 1.383
C 0.897 -0.303 0.206
H 2.018 -1.743 -1.038
H 1.734 -0.147 0.878
H 0.199 -1.727 -1.315
SMILES: C1N[C@H]1[C@H]1CO1

13
C4H7NO
C -1.381 0.608 0.418
H -1.656 -0.437 0.393
H -0.198 0.217 2.017
N -0.491 1.046 1.510
H 1.497 -1.709 -1.649
H 2.043 0.100 -0.003
C 0.999 -0.141 -0.175
C 0.027 0.942 0.138
H -2.155 1.314 0.156
O 0.635 -1.447 0.275
C 0.693 -1.201 -1.134
H 0.256 1.898 -0.314
H -0.269 -1.190 -1.630
SMILES: C1N[C@H]1[C@@H]1CO1

15
C4H8N2O
H 2.896 1.118 -0.464
H 1.762 -0.664 1.575
H 0.702 1.793 0.015
H 0.260 -0.876 -1.019
H -1.828 -1.662 -1.368
N 2.309 0.317 -0.268
C 0.967 0.747 0.077
N -0.040 -0.131 -0.417
C -1.346 0.026 -0.077
C -2.302 -0.983 -0.662
H -3.109 -0.449 -1.157
C 1.886 0.320 1.150
H 2.290 1.077 1.805
O -1.715 0.926 0.657
H -2.735 -1.559 0.153
SMILES: CC(=O)N[C@H]1CN1

17
C5H11N
C -1.518 1.062 0.970
C 0.933 -0.473 -1.524
H -0.897 1.798 1.462
N -1.595 1.217 -0.496
C -0.883 0.070 0.082
H -1.373 -0.897 0.009
H 2.008 -0.470 -1.701
H 0.455 0.142 -2.285
H 2.367 -0.789 0.813
H 1.068 -0.396 1.944
H -2.512 0.931 -0.815
H 0.949 1.082 -0.055
H 0.943 -1.821 0.912
H 0.579 -1.500 -1.640
C 1.286 -0.786 0.950
C 0.606 0.046 -0.130
H -2.416 0.782 1.503
SMILES: CC(C)[C@H]1CN1

22
C9H11NO
C 3.121 -2.248 0.800
C 1.439 0.204 -1.270
H 0.895 -1.478 1.630
H -1.171 -0.144 1.544
H 2.187 0.300 -2.043
H 3.146 -1.728 1.759
C 1.676 -0.677 -0.214
N -2.797 1.629 0.824
H 2.376 -3.045 0.841
C -0.444 -0.061 0.749
C -1.958 1.587 -0.382
C -3.281 0.913 -0.363
O 2.856 -1.353 -0.261
C 0.266 0.938 -1.308
C -0.693 0.814 -0.300
H -3.304 -0.162 -0.255
H -4.088 1.347 -0.936
H -3.251 2.531 0.891
H 4.097 -2.675 0.595
C 0.731 -0.809 0.799
H 0.094 1.620 -2.131
H -1.899 2.494 -0.971
SMILES: COc1ccc([C@H]2CN2)cc1